Conformers, computed (gas phase, atoms numbered as in the SMILES, hydrogens last, ±0.4 kJ/mol):

O=C(Nc1cccc(/C=N/O)c1)NC1CC1

conformer: shape | energy above the lowest (kJ/mol)
1: O1-C2-N3-C4 1°; C2-N3-C4-C5 179°; C7-C8-C9-N10 -1°; C9-N10-O11-H22 180°; O1-C2-N13-C14 -162° | 0.0
2: O1-C2-N3-C4 -2°; C2-N3-C4-C5 4°; C7-C8-C9-N10 0°; C9-N10-O11-H22 -180°; O1-C2-N13-C14 -162° | 1.1
3: O1-C2-N3-C4 -2°; C2-N3-C4-C5 -168°; C7-C8-C9-N10 -177°; C9-N10-O11-H22 -180°; O1-C2-N13-C14 -161° | 3.1
4: O1-C2-N3-C4 -2°; C2-N3-C4-C5 -11°; C7-C8-C9-N10 -180°; C9-N10-O11-H22 180°; O1-C2-N13-C14 9° | 7.3

O=C(Nc1cccc(/C=N\O)c1)NC1CC1

1: O1-C2-N3-C4 0°; C2-N3-C4-C5 5°; C7-C8-C9-N10 -180°; C9-N10-O11-H22 180°; O1-C2-N13-C14 -161° | 0.0
2: O1-C2-N3-C4 -4°; C2-N3-C4-C5 -175°; C7-C8-C9-N10 -1°; C9-N10-O11-H22 -180°; O1-C2-N13-C14 -164° | 2.1
3: O1-C2-N3-C4 0°; C2-N3-C4-C5 -4°; C7-C8-C9-N10 1°; C9-N10-O11-H22 -180°; O1-C2-N13-C14 161° | 3.3
4: O1-C2-N3-C4 -1°; C2-N3-C4-C5 179°; C7-C8-C9-N10 -179°; C9-N10-O11-H22 180°; O1-C2-N13-C14 -162° | 6.0

CC(=O)c1nnco1

1: C1-C2-C4-N5 0° | 0.0
2: C1-C2-C4-N5 -180° | 13.9

O[C@H](ONc1cnon1)[C@H]1CCS[C@@H]2CCCC[C@H]12

1: H20-O1-C2-O3 -78°; O1-C2-O3-N4 64°; C2-O3-N4-C5 -125°; O3-N4-C5-C6 54°; O1-C2-C10-C11 -83°; C2 on C10 equatorial; C15 on C14 axial; C18 on C19 equatorial; S13 on C14 equatorial; C10 on C19 axial | 0.0
2: H20-O1-C2-O3 -80°; O1-C2-O3-N4 65°; C2-O3-N4-C5 135°; O3-N4-C5-C6 -41°; O1-C2-C10-C11 56°; C2 on C10 equatorial; C15 on C14 axial; C18 on C19 equatorial; S13 on C14 equatorial; C10 on C19 axial | 0.0
3: H20-O1-C2-O3 -75°; O1-C2-O3-N4 62°; C2-O3-N4-C5 -123°; O3-N4-C5-C6 47°; O1-C2-C10-C11 171° | 8.0
4: H20-O1-C2-O3 -53°; O1-C2-O3-N4 106°; C2-O3-N4-C5 -93°; O3-N4-C5-C6 -155°; O1-C2-C10-C11 58°; C2 on C10 axial; C15 on C14 equatorial; C18 on C19 axial; S13 on C14 axial; C10 on C19 equatorial; hydrogen bond O1-H···N9 2.05 Å | 11.6
5: H20-O1-C2-O3 -57°; O1-C2-O3-N4 116°; C2-O3-N4-C5 -91°; O3-N4-C5-C6 -159°; O1-C2-C10-C11 153°; C2 on C10 equatorial; C15 on C14 axial; C18 on C19 equatorial; S13 on C14 equatorial; C10 on C19 axial; hydrogen bond O1-H···N9 2.13 Å | 15.9

O[C@H](ONc1cnon1)[C@H]1CCS[C@@H]2CCCC[C@@H]12

1: H20-O1-C2-O3 -72°; O1-C2-O3-N4 61°; C2-O3-N4-C5 -124°; O3-N4-C5-C6 48°; O1-C2-C10-C11 175° | 0.0
2: H20-O1-C2-O3 -80°; O1-C2-O3-N4 66°; C2-O3-N4-C5 -125°; O3-N4-C5-C6 53°; O1-C2-C10-C11 -81° | 3.4
3: H20-O1-C2-O3 -76°; O1-C2-O3-N4 63°; C2-O3-N4-C5 121°; O3-N4-C5-C6 162°; O1-C2-C10-C11 53° | 4.3
4: H20-O1-C2-O3 76°; O1-C2-O3-N4 78°; C2-O3-N4-C5 -117°; O3-N4-C5-C6 65°; O1-C2-C10-C11 178° | 5.8
5: H20-O1-C2-O3 72°; O1-C2-O3-N4 74°; C2-O3-N4-C5 130°; O3-N4-C5-C6 163°; O1-C2-C10-C11 180° | 10.2

O[C@H](ONc1cnon1)[C@@H]1CCS[C@H]2CCCC[C@H]12

1: H20-O1-C2-O3 -78°; O1-C2-O3-N4 64°; C2-O3-N4-C5 -123°; O3-N4-C5-C6 53°; O1-C2-C10-C11 -154°; C2 on C10 axial; C15 on C14 equatorial; C18 on C19 equatorial; S13 on C14 equatorial; C10 on C19 equatorial | 0.0
2: H20-O1-C2-O3 -51°; O1-C2-O3-N4 104°; C2-O3-N4-C5 -94°; O3-N4-C5-C6 -156°; O1-C2-C10-C11 -31°; C2 on C10 axial; C15 on C14 equatorial; C18 on C19 equatorial; S13 on C14 equatorial; C10 on C19 equatorial; hydrogen bond O1-H···N9 2.02 Å | 5.0
3: H20-O1-C2-O3 -73°; O1-C2-O3-N4 59°; C2-O3-N4-C5 -123°; O3-N4-C5-C6 49°; O1-C2-C10-C11 47° | 13.3
4: H20-O1-C2-O3 -79°; O1-C2-O3-N4 67°; C2-O3-N4-C5 -126°; O3-N4-C5-C6 54°; O1-C2-C10-C11 178° | 17.4
5: H20-O1-C2-O3 -53°; O1-C2-O3-N4 103°; C2-O3-N4-C5 -92°; O3-N4-C5-C6 -153°; O1-C2-C10-C11 -53°; hydrogen bond O1-H···N9 2.02 Å | 23.7